# Computed electron affinities of radicals (gas phase, 298.15 K, ±0.5 kcal/mol)

radical: anion; electron affinity (kcal/mol)
C=C[CH]C(=O)N=CBr: C=C[CH-]C(=O)N=CBr; 55.9
C=C[CH]C(=O)N=Cc1ccncc1: C=C[CH-]C(=O)N=Cc1ccncc1; 54.8
[CH2]C(=O)N=CCC=C: C=CCC=NC([CH2-])=O; 47.6
C=CC[CH]C(=O)N=C: C=CC[CH-]C(=O)N=C; 49.5
C=CC[CH]C(=O)N=CCCO: C=CC[CH-]C(=O)N=CCCO; 53.8
C=CCCC(=O)N=CCC[O]: C=CCCC(=O)N=CCC[O-]; 57.2
C=CC[CH]C(=O)N=Cc1ccc(N)cc1: C=CC[CH-]C(=O)N=Cc1ccc(N)cc1; 48.1
C=CCCC(=O)N=Cc1ccc([NH])cc1: C=CCCC(=O)N=Cc1ccc([NH-])cc1; 63.6
C=NC(=O)[CH]Br: C=NC(=O)[CH-]Br; 56.1
C=NC(=O)[CH]C#CC: C=NC(=O)[CH-]C#CC; 49.6